Acidities (computed, gas phase, 298.15 K, from a machine-learned potential, ±0.02 eV)

NC(=O)C(=O)C1CO1

ion formed: atom; deprotonation enthalpy (eV)
- [NH-]C(=O)C(=O)C1CO1: N; 15.194
- NC(=O)C(=O)[C-]1CO1: C; 15.626

Nc1ccc(C(=O)C2CO2)cc1

- [NH-]c1ccc(C(=O)C2CO2)cc1: N; 15.045
- Nc1ccc(C(=O)[C-]2CO2)cc1: C; 16.158

O=C(B(O)O)C1CO1

- O=C(B([O-])O)C1CO1: O; 14.957
- O=C(B(O)O)[C-]1CO1: C; 15.605